## Bond dissociation enthalpies of FCCC(F)C1CCC1, calculated (isolated molecules, 298.15 K, ±0.5 kcal/mol)

| bond | radicals formed | bond dissociation enthalpy (kcal/mol) |
| --- | --- | --- |
| C-F | FCC[CH]C1CCC1 + fluorine atom ([F]) | 115.0 |
| C-F | fluorine atom ([F]) + [CH2]CC(F)C1CCC1 | 113.4 |
| C-H | FC[CH]C(F)C1CCC1 + hydrogen atom ([H]) | 101.9 |
| C-H | FCCC(F)C1[CH]CC1 + hydrogen atom ([H]) | 100.5 |
| C-H | FCCC(F)C1C[CH]C1 + hydrogen atom ([H]) | 100.2 |
| C-H | F[CH]CC(F)C1CCC1 + hydrogen atom ([H]) | 100.0 |
| C-H | FCCC(F)[C]1CCC1 + hydrogen atom ([H]) | 99.3 |
| C-H | FCC[C](F)C1CCC1 + hydrogen atom ([H]) | 97.8 |
| C-C | F[CH]CCF + [CH]1CCC1 | 93.8 |
| C-C | [CH2]F + [CH2]C(F)C1CCC1 | 93.6 |
| C-C | [CH2]CF + F[CH]C1CCC1 | 91.9 |